# Electron affinities of radicals, calculated (gas phase, 298.15 K, ±0.5 kcal/mol)

| radical | anion | electron affinity (kcal/mol) |
| --- | --- | --- |
| [O]CC1CCN(C(F)(F)F)CC1 | [O-]CC1CCN(C(F)(F)F)CC1 | 50.4 |
| CC1([N+](=O)[O-])CC[N]CC1 | CC1([N+](=O)[O-])CC[N-]CC1 | 28.3 |
| [O]Cc1cc(C=O)nc(C(=O)O)n1 | O=Cc1cc(C[O-])nc(C(=O)O)n1 | 70.5 |
| [O]C(=O)c1nc(C=O)cc(CO)n1 | O=Cc1cc(CO)nc(C(=O)[O-])n1 | 91.8 |
| COC(=O)[CH]SCC=O | COC(=O)[CH-]SCC=O | 50.0 |
| COC(=O)CS[CH]C=O | COC(=O)CS[CH-]C=O | 47.9 |
| C1=Nc2nncnc2[N]1 | c1nnc2nc[n-]c2n1 | 100.7 |
| CN(C[S])C(=O)CS(C)(=O)=O | CN(C[S-])C(=O)CS(C)(=O)=O | 65.3 |
| CN(CS)C(=O)[CH]S(C)(=O)=O | CN(CS)C(=O)[CH-]S(C)(=O)=O | 71.2 |
| [CH2]S(=O)(=O)CC(=O)N(C)CS | [CH2-]S(=O)(=O)CC(=O)N(C)CS | 60.9 |
| CP(C)[C](C=O)C=Cc1ccco1 | CP(C)[C-](C=O)C=Cc1ccco1 | 52.8 |
| C=Cc1cc([NH])ccc1C(C)(C)C | C=Cc1cc([NH-])ccc1C(C)(C)C | 38.7 |